**Electron affinities of radicals (calculated, isolated molecules, 298.15 K, from a machine-learned potential, ±0.03 eV)**

radical: anion; electron affinity (eV)
[NH]c1ccc(BCOC(F)(F)F)cc1: [NH-]c1ccc(BCOC(F)(F)F)cc1; 2.751